# Conformers, computed (isolated molecules, atoms numbered as in the SMILES, hydrogens last, machine-learned potential, ±0.4 kJ/mol)

## C=CCN(C)/C=C\[C@@H]1CO1

| conformer | shape | ΔE (kJ/mol) |
| --- | --- | --- |
| 1 | C1-C2-C3-N4 -6°; C2-C3-N4-C5 -91°; C3-N4-C6-C7 -27°; C6-C7-C8-C9 171° | 0.0 |
| 2 | C1-C2-C3-N4 9°; C2-C3-N4-C5 79°; C3-N4-C6-C7 161°; C6-C7-C8-C9 169° | 1.9 |
| 3 | C1-C2-C3-N4 -6°; C2-C3-N4-C5 -75°; C3-N4-C6-C7 -171°; C6-C7-C8-C9 163° | 3.2 |
| 4 | C1-C2-C3-N4 123°; C2-C3-N4-C5 -70°; C3-N4-C6-C7 10°; C6-C7-C8-C9 151° | 3.6 |
| 5 | C1-C2-C3-N4 121°; C2-C3-N4-C5 -64°; C3-N4-C6-C7 -153°; C6-C7-C8-C9 151° | 5.5 |

## C=CCN(C)/C=C/O

| conformer | shape | ΔE (kJ/mol) |
| --- | --- | --- |
| 1 | C1-C2-C3-N4 -122°; C2-C3-N4-C5 62°; C3-N4-C6-C7 137°; C6-C7-O8-H19 1° | 0.0 |
| 2 | C1-C2-C3-N4 120°; C2-C3-N4-C5 -64°; C3-N4-C6-C7 -139°; C6-C7-O8-H19 149° | 2.2 |
| 3 | C1-C2-C3-N4 12°; C2-C3-N4-C5 76°; C3-N4-C6-C7 -137°; C6-C7-O8-H19 0° | 2.2 |
| 4 | C1-C2-C3-N4 -13°; C2-C3-N4-C5 -76°; C3-N4-C6-C7 139°; C6-C7-O8-H19 -149° | 4.8 |
| 5 | C1-C2-C3-N4 121°; C2-C3-N4-C5 -63°; C3-N4-C6-C7 6°; C6-C7-O8-H19 -2° | 5.2 |

## C=CCN(C)/C=C\O

| conformer | shape | ΔE (kJ/mol) |
| --- | --- | --- |
| 1 | C1-C2-C3-N4 125°; C2-C3-N4-C5 -67°; C3-N4-C6-C7 -116°; C6-C7-O8-H19 -1° | 0.0 |
| 2 | C1-C2-C3-N4 129°; C2-C3-N4-C5 173°; C3-N4-C6-C7 121°; C6-C7-O8-H19 0° | 0.8 |
| 3 | C1-C2-C3-N4 -117°; C2-C3-N4-C5 62°; C3-N4-C6-C7 -104°; C6-C7-O8-H19 -4° | 4.0 |
| 4 | C1-C2-C3-N4 113°; C2-C3-N4-C5 64°; C3-N4-C6-C7 -116°; C6-C7-O8-H19 0° | 5.1 |